# Computed conformers (isolated molecules, atoms numbered as in the SMILES, hydrogens last, ±0.1 kcal/mol)

## CC(C)(S)Cc1ccccc1

conformer  shape                                                 energy above the lowest (kcal/mol)
1          C1-C2-S4-H18 179°; C1-C2-C5-C6 179°; C2-C5-C6-C7 88°  0.00
2          C1-C2-S4-H18 -60°; C1-C2-C5-C6 -61°; C2-C5-C6-C7 90°  0.65
3          C1-C2-S4-H18 -60°; C1-C2-C5-C6 62°; C2-C5-C6-C7 90°   0.80
4          C1-C2-S4-H18 173°; C1-C2-C5-C6 53°; C2-C5-C6-C7 89°   1.26

## CC(C)C(C)(C)CCN

conformer  shape                                                                       energy above the lowest (kcal/mol)
1          C1-C2-C4-C5 -58°; C2-C4-C7-C8 -56°; C4-C7-C8-N9 -175°; C7-C8-N9-H27 -179°   0.00
2          C1-C2-C4-C5 58°; C2-C4-C7-C8 180°; C4-C7-C8-N9 -178°; C7-C8-N9-H27 -179°    0.56
3          C1-C2-C4-C5 65°; C2-C4-C7-C8 172°; C4-C7-C8-N9 176°; C7-C8-N9-H27 59°       0.91
4          C1-C2-C4-C5 -64°; C2-C4-C7-C8 -172°; C4-C7-C8-N9 -173°; C7-C8-N9-H27 -180°  1.01
5          C1-C2-C4-C5 -64°; C2-C4-C7-C8 -45°; C4-C7-C8-N9 -61°; C7-C8-N9-H27 -175°    1.09